Calculated reaction enthalpies from bond strengths (isolated molecules, 298.15 K, bond dissociation enthalpies in kJ/mol, ±2 kJ/mol):

CCCOC(=O)CC(=O)OC + BrBr → COC(=O)CC(=O)OCCBr + CBr; broken C-C in CCCOC(=O)CC(=O)OC 382.3, Br-Br in BrBr 192.5; formed C-Br in COC(=O)CC(=O)OCCBr 299.7, C-Br in CBr 293.5; ΔH 574.8 - 593.2 = -18.4 kJ/mol